# Computed bonds broken and formed (gas phase, 298.15 K, bond dissociation enthalpies in kJ/mol, ±2 kJ/mol)

NC(=O)C1CC(O)C(=O)O1 + F -> NF + O=CC1CC(O)C(=O)O1; broken N-C in NC(=O)C1CC(O)C(=O)O1 430.5, F-H in F 570.3; formed N-F in NF 291.8, C-H in O=CC1CC(O)C(=O)O1 378.5; ΔH 1000.8 - 670.3 = 330.5 kJ/mol